## Bonds broken and formed, calculated (isolated molecules, 298.15 K, bond dissociation enthalpies in kJ/mol, from a machine-learned potential, ±2 kJ/mol)

COC(=O)c1ncns1 + O -> COO + O=Cc1ncns1
Broken: O-C in COC(=O)c1ncns1 422.9, O-H in O 496.4
Formed: O-O in COO 184.3, C-H in O=Cc1ncns1 389.5
ΔH = 919.3 - 573.8 = 345.5 kJ/mol

O=C(c1cccnn1)c1nnc[nH]1 + [H][H] -> O=Cc1nnc[nH]1 + c1ccnnc1
Broken: C-C in O=C(c1cccnn1)c1nnc[nH]1 410.9, H-H in [H][H] 435.4
Formed: C-H in O=Cc1nnc[nH]1 396.2, C-H in c1ccnnc1 454.9
ΔH = 846.3 - 851.1 = -4.8 kJ/mol